**Calculated deprotonation enthalpies (isolated molecules, 298.15 K, ±2 kJ/mol)**

**CC(=O)OC(C#N)CCCl**

ion formed: atom; deprotonation enthalpy (kJ/mol)
- [CH2-]C(=O)OC(C#N)CCCl: C; 1483.0
- CC(=O)O[C-](C#N)CCCl: C; 1499.6

**CC(=O)OC(C)B(O)O**

- CC(=O)OC(C)B([O-])O: O; 1479.7

**CC(=O)OC(C)Br**

- [CH2-]C(=O)OC(C)Br: C; 1500.5

**CC(=O)OC(C)C(C)C**

- [CH2-]C(=O)OC(C)C(C)C: C; 1554.3